Conformers (computed, isolated molecules, atoms numbered as in the SMILES, hydrogens last, from a machine-learned potential, ±0.1 kcal/mol)

**CC(=O)c1nccc(CN)n1**

conformer,shape,relative energy (kcal/mol)
1,C1-C2-C4-N5 2°; C7-C8-C9-N10 18°; C8-C9-N10-H19 -165°,0.00
2,C1-C2-C4-N5 0°; C7-C8-C9-N10 180°; C8-C9-N10-H19 -57°,0.22
3,C1-C2-C4-N5 177°; C7-C8-C9-N10 -16°; C8-C9-N10-H19 -76°,0.40
4,C1-C2-C4-N5 177°; C7-C8-C9-N10 -136°; C8-C9-N10-H19 64°,0.75

**O=C1N[C@H](C(F)F)[C@H]1OC(F)(F)F**

conformer,shape,relative energy (kcal/mol)
1,N3-C4-C5-F6 63°; C4-C8-O9-C10 -91°; C8-O9-C10-F11 57°,0.00
2,N3-C4-C5-F6 66°; C4-C8-O9-C10 -93°; C8-O9-C10-F11 61°,0.78
3,N3-C4-C5-F6 -174°; C4-C8-O9-C10 -90°; C8-O9-C10-F11 -178°,1.52
4,N3-C4-C5-F6 64°; C4-C8-O9-C10 41°; C8-O9-C10-F11 161°,2.32

17
O=C1N[C@H](C(F)F)[C@H]1OC(F)(F)F conformer 1, 0.00 kcal/mol
O -0.742 0.899 -2.842
C -0.744 0.637 -1.676
N -1.683 0.716 -0.682
C -0.869 0.098 0.356
C -0.660 0.941 1.587
F -1.861 1.163 2.182
F -0.147 2.149 1.254
C 0.292 0.083 -0.671
O 0.796 -1.184 -1.038
C 1.820 -1.614 -0.280
F 1.489 -1.660 1.022
F 2.149 -2.823 -0.672
F 2.889 -0.824 -0.370
H -2.628 1.061 -0.675
H -1.194 -0.900 0.646
H 0.004 0.470 2.311
H 1.092 0.788 -0.453

17
O=C1N[C@H](C(F)F)[C@H]1OC(F)(F)F conformer 2, 0.78 kcal/mol
O -3.045 0.093 -0.332
C -1.865 0.194 -0.484
N -1.072 0.789 -1.432
C 0.197 0.536 -0.758
C 1.163 -0.247 -1.607
F 1.525 0.512 -2.675
F 2.280 -0.521 -0.899
C -0.609 -0.271 0.294
O -0.613 0.230 1.610
C 0.340 -0.268 2.424
F 1.569 -0.007 1.972
F 0.195 0.288 3.607
F 0.248 -1.592 2.556
H -1.301 1.373 -2.219
H 0.687 1.417 -0.345
H 0.744 -1.180 -1.985
H -0.443 -1.347 0.274

17
O=C1N[C@H](C(F)F)[C@H]1OC(F)(F)F conformer 3, 1.52 kcal/mol
O -1.681 0.805 -2.427
C -0.814 0.419 -1.702
N 0.481 0.012 -1.903
C 0.807 -0.178 -0.495
C 1.223 -1.589 -0.146
F 1.377 -1.685 1.195
F 0.255 -2.465 -0.512
C -0.667 0.195 -0.179
O -0.870 1.402 0.524
C -0.886 1.297 1.867
F -1.132 2.491 2.363
F 0.283 0.866 2.349
F -1.820 0.451 2.299
H 1.036 -0.041 -2.740
H 1.526 0.532 -0.088
H 2.153 -1.896 -0.625
H -1.271 -0.616 0.221

17
O=C1N[C@H](C(F)F)[C@H]1OC(F)(F)F conformer 4, 2.32 kcal/mol
O 2.765 0.530 0.452
C 1.577 0.551 0.325
N 0.690 1.454 -0.199
C -0.490 0.609 -0.096
C -1.643 1.220 0.661
F -2.090 2.307 -0.019
F -1.242 1.647 1.882
C 0.399 -0.387 0.702
O 0.451 -1.762 0.392
C 0.473 -2.129 -0.902
F 0.924 -3.362 -0.976
F -0.753 -2.106 -1.443
F 1.238 -1.336 -1.651
H 0.826 2.349 -0.637
H -0.851 0.231 -1.051
H -2.475 0.529 0.793
H 0.201 -0.345 1.768

**CN(C)c1cn(CSc2cccc(S(N)(=O)=O)c2)c(O)n1**

conformer,shape,relative energy (kcal/mol)
1,C1-N2-C4-C5 -1°; C5-N6-C7-S8 -58°; N6-C7-S8-C9 -47°; C7-S8-C9-C10 -83°; C12-C13-S14-N15 87°,0.00
2,C1-N2-C4-C5 -135°; C5-N6-C7-S8 -59°; N6-C7-S8-C9 -70°; C7-S8-C9-C10 -112°; C12-C13-S14-N15 -161°; hydrogen bond N15-H···N21 2.10 Å; hydrogen bond O20-H···O17 1.89 Å,0.18
3,C1-N2-C4-C5 14°; C5-N6-C7-S8 -58°; N6-C7-S8-C9 -72°; C7-S8-C9-C10 -115°; C12-C13-S14-N15 -159°; hydrogen bond N15-H···N21 2.13 Å; hydrogen bond O20-H···O16 1.86 Å,1.34
4,C1-N2-C4-C5 16°; C5-N6-C7-S8 -60°; N6-C7-S8-C9 -48°; C7-S8-C9-C10 -80°; C12-C13-S14-N15 -87°,6.62
5,C1-N2-C4-C5 -145°; C5-N6-C7-S8 65°; N6-C7-S8-C9 59°; C7-S8-C9-C10 -78°; C12-C13-S14-N15 -91°,6.90

**C[C@H](c1cc(OC(F)(F)F)cc2sncc12)[C@H]1CS[C@H]1F**

conformer,shape,relative energy (kcal/mol)
1,C1-C2-C3-C4 -53°; C4-C5-O6-C7 -91°; C5-O6-C7-F8 179°; C1-C2-C17-C18 -180°,0.00
2,C1-C2-C3-C4 -51°; C4-C5-O6-C7 -179°; C5-O6-C7-F8 60°; C1-C2-C17-C18 -179°,0.21
3,C1-C2-C3-C4 118°; C4-C5-O6-C7 91°; C5-O6-C7-F8 -180°; C1-C2-C17-C18 -179°,0.57
4,C1-C2-C3-C4 118°; C4-C5-O6-C7 180°; C5-O6-C7-F8 -61°; C1-C2-C17-C18 -178°,0.61
5,C1-C2-C3-C4 -55°; C4-C5-O6-C7 -179°; C5-O6-C7-F8 180°; C1-C2-C17-C18 177°,1.76

**C#CCNC(=O)OCC1CC1**

conformer,shape,relative energy (kcal/mol)
1,C2-C3-N4-C5 -92°; C3-N4-C5-O6 -15°; N4-C5-O7-C8 -179°; C5-O7-C8-C9 93°; O7-C8-C9-C10 -85°,0.00
2,C2-C3-N4-C5 -175°; C3-N4-C5-O6 5°; N4-C5-O7-C8 177°; C5-O7-C8-C9 -93°; O7-C8-C9-C10 155°,0.22
3,C2-C3-N4-C5 -168°; C3-N4-C5-O6 9°; N4-C5-O7-C8 -177°; C5-O7-C8-C9 79°; O7-C8-C9-C10 77°,0.40
4,C2-C3-N4-C5 149°; C3-N4-C5-O6 -5°; N4-C5-O7-C8 177°; C5-O7-C8-C9 -78°; O7-C8-C9-C10 -76°,0.43
5,C2-C3-N4-C5 -96°; C3-N4-C5-O6 -14°; N4-C5-O7-C8 177°; C5-O7-C8-C9 -178°; O7-C8-C9-C10 -82°,0.50

**CCCN1CN(C)[C@]2(NC(=O)[C@H]3C[C@H]3F)S[C@@](Cl)(Br)[C@H]12**

conformer,shape,relative energy (kcal/mol)
1,C1-C2-C3-N4 -179°; C2-C3-N4-C5 81°; N6-C8-N9-C10 76°; C8-N9-C10-O11 -10°; N9-C10-C12-C13 179°,0.00
2,C1-C2-C3-N4 -179°; C2-C3-N4-C5 166°; N6-C8-N9-C10 165°; C8-N9-C10-O11 -1°; N9-C10-C12-C13 -53°,1.94
3,C1-C2-C3-N4 62°; C2-C3-N4-C5 146°; N6-C8-N9-C10 -90°; C8-N9-C10-O11 6°; N9-C10-C12-C13 -56°,2.10
4,C1-C2-C3-N4 -60°; C2-C3-N4-C5 98°; N6-C8-N9-C10 51°; C8-N9-C10-O11 -177°; N9-C10-C12-C13 -176°,3.12
5,C1-C2-C3-N4 176°; C2-C3-N4-C5 65°; N6-C8-N9-C10 -92°; C8-N9-C10-O11 6°; N9-C10-C12-C13 -51°,5.95